Heats of reaction, calculated (gas phase, 298.15 K, from a machine-learned potential, ±0.03 eV)

reaction,type,ΔH (eV)
NCC(=O)OCBr + hydrogen chloride (Cl) → NCC(=O)OCCl + hydrogen bromide (Br),exchange of bromine for chlorine,0.136
NCC(=O)OCBr + chlorine (ClCl) → NCC(=O)OC(Cl)Br + hydrogen chloride (Cl),chlorination of a saturated carbon,-1.074
NCC(=O)OCBr + chlorine (ClCl) → NC(Cl)C(=O)OCBr + hydrogen chloride (Cl),chlorination of a saturated carbon,-1.312
NCC(=O)OCBr + methane (C) → ethylamine (CCN) + O=COCBr,exchange of groups with methane,0.530
NCC(=O)OCC(=O)O + water (O) → glycine (NCC(=O)O) + O=C(O)CO,hydrolysis of the C(=O)-O bond,0.059
NCC(=O)OCC(=O)O + chlorine (ClCl) → NCC(=O)OC(Cl)C(=O)O + hydrogen chloride (Cl),chlorination of a saturated carbon,-1.051
NCC(=O)OCC(=O)O + methane (C) → CCOC(=O)CN + formic acid (O=CO),exchange of groups with methane,0.255
NCC(=O)OCC(=O)O + methanol (CO) → COC(=O)COC(=O)CN + water (O),esterification with methanol,-0.228
NCC(=O)OCCO + water (O) → glycine (NCC(=O)O) + ethylene glycol (OCCO),hydrolysis of the C(=O)-O bond,0.158
NCC(=O)OCCO + chlorine (ClCl) → NCC(=O)OC(Cl)CO + hydrogen chloride (Cl),chlorination of a saturated carbon,-1.307
NCC(=O)OCCO + methane (C) → CCOC(=O)CN + methanol (CO),exchange of groups with methane,0.244
NCC(=O)OCCO → C=COC(=O)CN + water (O),loss of water,0.391
NCC(=O)OCCc1ccccc1 + nitric acid (O[N+](=O)[O-]) → NCC(=O)OCCc1cccc([N+](=O)[O-])c1 + water (O),nitration of the aromatic ring with nitric acid,-1.323
NCC(=O)OCCc1ccccc1 + nitric acid (O[N+](=O)[O-]) → NCC(=O)OCCc1ccccc1[N+](=O)[O-] + water (O),nitration of the aromatic ring with nitric acid,-1.242
NCC(=O)OCCc1ccccc1 + water (O) → glycine (NCC(=O)O) + (2-hydroxyethyl)benzene (OCCc1ccccc1),hydrolysis of the C(=O)-O bond,0.161
NCC(=O)OCCc1ccccc1 + chlorine (ClCl) → NCC(=O)OCCc1ccc(Cl)cc1 + hydrogen chloride (Cl),chlorination of the aromatic ring,-1.272
NCC(=O)OCCl + chlorine (ClCl) → NC(Cl)C(=O)OCCl + hydrogen chloride (Cl),chlorination of a saturated carbon,-1.323
NCC(=O)OCCl + methane (C) → CC(=O)OCCl + methylamine (CN),exchange of groups with methane,0.181
NCC(=O)OCCl + methane (C) → ethylamine (CCN) + O=COCCl,exchange of groups with methane,0.441
NCC(=O)OCCl + chlorine (ClCl) → NCC(=O)OC(Cl)Cl + hydrogen chloride (Cl),chlorination of a saturated carbon,-1.166
NCC(=O)OCF + chlorine (ClCl) → NC(Cl)C(=O)OCF + hydrogen chloride (Cl),chlorination of a saturated carbon,-1.315
NCC(=O)OCF + methane (C) → CC(=O)OCF + methylamine (CN),exchange of groups with methane,0.184
NCC(=O)OCF + water (O) → glycine (NCC(=O)O) + OCF,hydrolysis of the C(=O)-O bond,-0.009
NCC(=O)OCF + chlorine (ClCl) → NCC(=O)OC(F)Cl + hydrogen chloride (Cl),chlorination of a saturated carbon,-1.234
NCC(=O)OCS + chlorine (ClCl) → NCC(=O)OC(S)Cl + hydrogen chloride (Cl),chlorination of a saturated carbon,-1.096
NCC(=O)OCS + water (O) → glycine (NCC(=O)O) + OCS,hydrolysis of the C(=O)-O bond,0.135
NCC(=O)OCS + methane (C) → ethylamine (CCN) + O=COCS,exchange of groups with methane,0.439
NCC(=O)OCS + methane (C) → CC(=O)OCS + methylamine (CN),exchange of groups with methane,0.185
NCC(=O)OCc1ccccc1 + chlorine (ClCl) → NCC(=O)OCc1ccc(Cl)cc1 + hydrogen chloride (Cl),chlorination of the aromatic ring,-1.240
NCC(=O)OCc1ccccc1 + chlorine (ClCl) → NC(Cl)C(=O)OCc1ccccc1 + hydrogen chloride (Cl),chlorination of a saturated carbon,-1.356
NCC(=O)OCc1ccccc1 + methane (C) → COC(=O)CN + toluene (Cc1ccccc1),exchange of groups with methane,0.178
NCC(=O)OCc1ccccc1 + chlorine (ClCl) → NCC(=O)OC(Cl)c1ccccc1 + hydrogen chloride (Cl),chlorination of a saturated carbon,-1.265
NCC(=O)OCc1ccco1 + nitric acid (O[N+](=O)[O-]) → NCC(=O)OCc1ccc([N+](=O)[O-])o1 + water (O),nitration of the aromatic ring with nitric acid,-1.091
NCC(=O)OCc1ccco1 + nitric acid (O[N+](=O)[O-]) → NCC(=O)OCc1occc1[N+](=O)[O-] + water (O),nitration of the aromatic ring with nitric acid,-1.128
NCC(=O)OCc1ccco1 + chlorine (ClCl) → NCC(=O)OCc1occc1Cl + hydrogen chloride (Cl),chlorination of the aromatic ring,-1.118
NCC(=O)OCc1ccco1 + methane (C) → COC(=O)CN + 2-methylfuran (Cc1ccco1),exchange of groups with methane,0.122
NCCC(=O)OCC(=O)O + water (O) → NCCC(=O)O + O=C(O)CO,hydrolysis of the C(=O)-O bond,0.112
NCCC(=O)OCC(=O)O + chlorine (ClCl) → NC(Cl)CC(=O)OCC(=O)O + hydrogen chloride (Cl),chlorination of a saturated carbon,-1.414
NCCC(=O)OCC(=O)O + methane (C) → CCCN + O=COCC(=O)O,exchange of groups with methane,0.567
NCCC(=O)OCC(=O)O + methanol (CO) → COC(=O)COC(=O)CCN + water (O),esterification with methanol,-0.183
NCCC(=O)OCC(N)=O + chlorine (ClCl) → NC(=O)COC(=O)CC(N)Cl + hydrogen chloride (Cl),chlorination of a saturated carbon,-1.351
NCCC(=O)OCC(N)=O + methane (C) → CC(=O)OCC(N)=O + ethylamine (CCN),exchange of groups with methane,0.274
NCCC(=O)OCC(N)=O + water (O) → ammonia (N) + NCCC(=O)OCC(=O)O,hydrolysis of the C(=O)-N bond,0.142
NCCC(=O)OCC(N)=O + water (O) → NC(=O)CO + NCCC(=O)O,hydrolysis of the C(=O)-O bond,0.174
NCCC(=O)OCC1CC1 + chlorine (ClCl) → NCC(Cl)C(=O)OCC1CC1 + hydrogen chloride (Cl),chlorination of a saturated carbon,-1.162
NCCC(=O)OCC1CC1 + chlorine (ClCl) → NCCC(=O)OCC1CC1Cl + hydrogen chloride (Cl),chlorination of a saturated carbon,-1.154
NCCC(=O)OCC1CC1 + methane (C) → CCC(=O)OCC1CC1 + methylamine (CN),exchange of groups with methane,0.245
NCCC(=O)OCC1CC1 + hydrogen ([H][H]) → CCCCOC(=O)CCN,opening of the three-membered ring with hydrogen,-1.545